Computed conformers (gas phase, atoms numbered as in the SMILES, hydrogens last, machine-learned potential, ±0.1 kcal/mol)

N[C@@H]1C=CCC[C@H]1Oc1ccccc1:

conformer  shape                                                     relative energy (kcal/mol)
1          H15-N1-C2-C3 61°; C6-C7-O8-C9 -80°; C7-O8-C9-C10 -179°    0.00
2          H15-N1-C2-C3 -69°; C6-C7-O8-C9 -162°; C7-O8-C9-C10 -180°  1.27
3          H15-N1-C2-C3 61°; C6-C7-O8-C9 -72°; C7-O8-C9-C10 -11°     1.79
4          H15-N1-C2-C3 -32°; C6-C7-O8-C9 -162°; C7-O8-C9-C10 -178°  1.90
5          H15-N1-C2-C3 -57°; C6-C7-O8-C9 -99°; C7-O8-C9-C10 -53°    1.96

N[C@@H]1C=CCC[C@@H]1S:

conformer  shape                                 relative energy (kcal/mol)
1          H9-N1-C2-C3 62°; C6-C7-S8-H19 -52°    0.00
2          H9-N1-C2-C3 -65°; C6-C7-S8-H19 162°   0.64
3          H9-N1-C2-C3 67°; C6-C7-S8-H19 75°     0.75
4          H9-N1-C2-C3 -169°; C6-C7-S8-H19 170°  1.23
5          H9-N1-C2-C3 61°; C6-C7-S8-H19 62°     1.59

N[C@@H]1C=CCC[C@H]1S:

conformer  shape                                 relative energy (kcal/mol)
1          H9-N1-C2-C3 177°; C6-C7-S8-H19 59°    0.00
2          H9-N1-C2-C3 -177°; C6-C7-S8-H19 58°   0.66
3          H9-N1-C2-C3 67°; C6-C7-S8-H19 -167°   0.97
4          H9-N1-C2-C3 -179°; C6-C7-S8-H19 74°   1.17
5          H9-N1-C2-C3 179°; C6-C7-S8-H19 -179°  2.28